# Computed bonds broken and formed (isolated molecules, 298.15 K, bond dissociation enthalpies in kJ/mol, machine-learned potential, ±2 kJ/mol)

CS(=O)(=O)COCC(F)(F)F + F (hydrogen fluoride) -> CS(=O)(=O)COCF + FC(F)F (fluoroform): ΔH 37 kJ/mol
  broken: C-C in CS(=O)(=O)COCC(F)(F)F 401, F-H in F (hydrogen fluoride) 570
  formed: C-F in CS(=O)(=O)COCF 488, C-H in FC(F)F (fluoroform) 446

CC(=O)Nc1ccc(Cl)cc1CO + S (hydrogen sulfide) -> CC(=O)Nc1ccc(Cl)cc1S + CO (methanol): ΔH 32 kJ/mol
  broken: C-C in CC(=O)Nc1ccc(Cl)cc1CO 428, S-H in S (hydrogen sulfide) 380
  formed: C-S in CC(=O)Nc1ccc(Cl)cc1S 374, C-H in CO (methanol) 402

O=CNC(=O)NF + O (water) -> O=C(NO)NF + C=O (formaldehyde): ΔH 276 kJ/mol
  broken: N-C in O=CNC(=O)NF 428, O-H in O (water) 496
  formed: N-O in O=C(NO)NF 280, C-H in C=O (formaldehyde) 368

CC(=O)c1ncccc1C(N)=O + Cl (hydrogen chloride) -> NC(=O)Cl + CC(=O)c1ccccn1 (2-acetylpyridine): ΔH 12 kJ/mol
  broken: C-C in CC(=O)c1ncccc1C(N)=O 415, Cl-H in Cl (hydrogen chloride) 431
  formed: C-Cl in NC(=O)Cl 353, C-H in CC(=O)c1ccccn1 (2-acetylpyridine) 481

CC(CO)CS + N (ammonia) -> CC(CN)CO + S (hydrogen sulfide): ΔH 14 kJ/mol
  broken: C-S in CC(CO)CS 315, N-H in N (ammonia) 449
  formed: C-N in CC(CN)CO 370, S-H in S (hydrogen sulfide) 380